Tautomers (computed, gas phase, 298.15 K, ±0.03 eV)

tautomer A: tautomer B | ΔH (A to B) (eV) | ΔG (A to B) (eV)
- O=Cc1ccc(Cc2ccccc2)cn1: OC=c1ccc(=Cc2ccccc2)cn1 | 0.794 | 0.819
- O=Cc1ccc(Cc2ccccc2)cn1: O=CC1C=CC(=Cc2ccccc2)C=N1 | 1.213 | 1.200
- Nc1ccc(C(Nc2ccccc2)C(=O)O)cc1: N=C1C=CC(C(Nc2ccccc2)=C(O)O)C=C1 | 1.936 | 1.942
- Nc1ccc(C(Nc2ccccc2)C(=O)O)cc1: Nc1ccc(C(=Nc2ccccc2)C(O)O)cc1 | 0.798 | 0.793
- Nc1ccc(C(Nc2ccccc2)C(=O)O)cc1: N=C1C=CC(C(=Nc2ccccc2)C(O)O)C=C1 | 2.031 | 2.027
- Nc1ccc(C(Nc2ccccc2)C(=O)O)cc1: Nc1ccc(C(Nc2ccccc2)=C(O)O)cc1 | 0.799 | 0.813
- CC(=O)Oc1cccc(C#N)n1: C=C(O)Oc1cccc(C#N)n1 | 0.918 | 0.958
- COCCC(C)C(C)=O: COCCC(C)=C(C)O | 0.376 | 0.364
- COCCC(C)C(C)=O: C=C(O)C(C)CCOC | 0.480 | 0.518
- FC(F)(F)c1ccc(S)cn1: FC(F)(F)C1=NCC(=S)C=C1 | 1.118 | 1.121
- Fc1ccc2nc(S)[nH]c2c1: Fc1ccc2[nH]c(=S)[nH]c2c1 | -0.338 | -0.308
- Fc1ccc2nc(S)[nH]c2c1: Fc1ccc2[nH]c(S)nc2c1 | 0.001 | 0.001